**Conformers (calculated, gas phase, atoms numbered as in the SMILES, hydrogens last, from a machine-learned potential, ±0.4 kJ/mol)**

N/C=C\C=C\Br

conformer  shape                                ΔE (kJ/mol)
1          H7-N1-C2-C3 157°; C2-C3-C4-C5 -178°  0.00
2          H7-N1-C2-C3 22°; C2-C3-C4-C5 30°     4.40

c1csc([C@@H]2[C@@H]3CCC[C@@H]32)c1

conformer  shape              ΔE (kJ/mol)
1          S3-C4-C5-C6 134°   0.00
2          S3-C4-C5-C6 -143°  4.51